Computed tautomers (gas phase, 298.15 K, machine-learned potential, ±0.4 kcal/mol):

tautomer A: tautomer B | ΔH (A to B) (kcal/mol) | ΔG (A to B) (kcal/mol)
CCC(N)CC(=O)O: CCC(N)C=C(O)O | 20.4 | 20.2